**Computed enthalpies of isomers (isolated molecules, 298.15 K)**

C8H15P (±1.7 kJ/mol):

| isomer | enthalpy above the lowest of these (kJ/mol) |
| --- | --- |
| CP(C)[C@H]1C=CCCC1 | 0.0 |
| CC/C=C/C=C/P(C)C | 55.7 |
| C=C(C)[C@H]1C[C@@H]1P(C)C | 87.4 |
| C/C=C/[C@H]1C[C@@H]1P(C)C | 89.4 |
| C/C(=C\P(C)C)C1CC1 | 95.1 |
| CCC1=C[C@H](P(C)C)C1 | 99.0 |
| CP(C)C/C=C/C1CC1 | 100.0 |
| C/C=C(/C1CC1)P(C)C | 104.5 |
| CC(C)C=C=CP(C)C | 105.4 |
| CC#CC[P@H]C(C)(C)C | 134.8 |
| C=CCC[P@H]C1CCC1 | 139.2 |
| C#CCC[P@H]C(C)(C)C | 154.5 |

C3H5BN4O3 (±2 kJ/mol):

| isomer | enthalpy above the lowest of these (kJ/mol) |
| --- | --- |
| OB(O)O/N=C\c1ncn[nH]1 | 0.0 |
| CC(=O)OB(O)c1nn[nH]n1 | 37.9 |
| O=CCn1nnnc1B(O)O | 90.9 |

C10H19P (±0.9 kJ/mol):

| isomer | enthalpy above the lowest of these (kJ/mol) |
| --- | --- |
| CP(C)/C=C/C=C/C(C)(C)C | 0.0 |
| CP(C)/C=C\C=C\C(C)(C)C | 3.3 |
| CP(C)/C=C/C=C\C(C)(C)C | 17.4 |
| CP(C)/C=C\C=C/C(C)(C)C | 22.9 |

C9H12O5 (±1 kJ/mol):

| isomer | enthalpy above the lowest of these (kJ/mol) |
| --- | --- |
| CC(=O)C/C=C\C(=O)OCCC(=O)O | 0.0 |
| CC(=O)C/C=C/C(=O)OCCC(=O)O | 4.7 |

C8H18BO2P (±0.9 kJ/mol):

| isomer | enthalpy above the lowest of these (kJ/mol) |
| --- | --- |
| CP(C)[C@H]1CCC[C@@H](B(O)O)C1 | 0.0 |
| CP(C)[C@H]1CCC[C@H](B(O)O)C1 | 11.5 |

C10H18S3 (±1 kJ/mol):

| isomer | enthalpy above the lowest of these (kJ/mol) |
| --- | --- |
| C1CC[C@H]2SCCCS[C@H]2CSC1 | 0.0 |
| C1CC[C@H]2SCCCS[C@@H]2CSC1 | 3.5 |

C12H15ClN2O2 (±1.1 kJ/mol):

| isomer | enthalpy above the lowest of these (kJ/mol) |
| --- | --- |
| C[C@H]1c2nc(Cl)[nH]c2[C@@H]1C(=O)C(=O)C(C)(C)C | 0.0 |
| C[C@H]1c2nc(Cl)[nH]c2[C@H]1C(=O)C(=O)C(C)(C)C | 0.5 |

C9H12F5NO5S (±1.3 kJ/mol):

| isomer | enthalpy above the lowest of these (kJ/mol) |
| --- | --- |
| COC(=O)N(O)[C@H]1CS[C@](OC)(C(F)F)[C@@H]1OC(F)(F)F | 0.0 |
| COC(=O)N(O)[C@H]1CS[C@@](OC)(C(F)F)[C@H]1OC(F)(F)F | 1.7 |
| COC(=O)N(O)[C@H]1CS[C@@](OC)(C(F)F)[C@@H]1OC(F)(F)F | 1.7 |
| COC(=O)N(O)[C@H]1CS[C@](OC)(C(F)F)[C@H]1OC(F)(F)F | 10.3 |